Vibrations (calculated, gas phase, harmonic)

CN(C)CNCC=O, C5H12N2O

Frequencies (harmonic, cm-1): 29, 61, 130, 206, 214, 253, 256, 322, 344, 399, 422, 562, 730, 733, 753, 873, 907, 1020, 1040, 1071, 1087, 1120, 1142, 1187, 1221, 1246, 1256, 1301, 1327, 1376, 1412, 1419, 1442, 1473, 1482, 1494, 1496, 1506, 1511, 1516, 1524, 1777, 2938, 2942, 2951, 2956, 2974, 3026, 3060, 3076, 3081, 3123, 3126, 3544
Zero-point energy: 110.7 kcal/mol
Entropy at 298.15 K (vibrations below 60 cm^-1 counted as 60): 397.1 J/(mol K)
Rotational constants (GHz): 4.192, 1.070, 0.977

CN(C)CNCCN, C5H15N3

Frequencies (harmonic, cm-1): 49, 74, 88, 163, 236, 247, 255, 284, 317, 337, 402, 420, 492, 612, 798, 822, 858, 920, 939, 1012, 1022, 1068, 1071, 1105, 1124, 1133, 1186, 1191, 1212, 1249, 1281, 1317, 1324, 1344, 1385, 1422, 1430, 1436, 1467, 1490, 1497, 1499, 1508, 1510, 1515, 1518, 1524, 1659, 2920, 2921, 2930, 2936, 2962, 3005, 3073, 3084, 3088, 3093, 3121, 3148, 3505, 3536, 3593
Zero-point energy: 134.0 kcal/mol
Entropy at 298.15 K (vibrations below 60 cm^-1 counted as 60): 409.5 J/(mol K)
Rotational constants (GHz): 5.125, 0.837, 0.809